# Calculated conformers (gas phase, atoms numbered as in the SMILES, hydrogens last, machine-learned potential, ±0.4 kJ/mol)

## COc1cccc([C@@H](C#N)O[C@]2(C)NOC[C@@]2(N)S(N)(=O)=O)c1

conformer: shape, energy above the lowest (kJ/mol)
1: C1-O2-C3-C4 -180°; C6-C7-C8-C9 170°; C7-C8-O11-C12 141°; C8-O11-C12-C13 68°; C16-C17-N18-H37 -74°; hydrogen bond N14-H···O21 2.26 Å, 0.00
2: C1-O2-C3-C4 0°; C6-C7-C8-C9 172°; C7-C8-O11-C12 138°; C8-O11-C12-C13 70°; C16-C17-N18-H37 178°, 13.61
3: C1-O2-C3-C4 -1°; C6-C7-C8-C9 157°; C7-C8-O11-C12 141°; C8-O11-C12-C13 51°; C16-C17-N18-H37 69°, 13.93
4: C1-O2-C3-C4 -180°; C6-C7-C8-C9 37°; C7-C8-O11-C12 108°; C8-O11-C12-C13 -13°; C16-C17-N18-H37 71°, 19.14
5: C1-O2-C3-C4 0°; C6-C7-C8-C9 -79°; C7-C8-O11-C12 93°; C8-O11-C12-C13 -35°; C16-C17-N18-H37 66°, 19.88

## COc1cccc([C@@H](C#N)O[C@]2(C)NOC[C@]2(N)S(N)(=O)=O)c1

1: C1-O2-C3-C4 -179°; C6-C7-C8-C9 87°; C7-C8-O11-C12 151°; C8-O11-C12-C13 74°; C16-C17-N18-H37 -57°, 0.00
2: C1-O2-C3-C4 177°; C6-C7-C8-C9 -149°; C7-C8-O11-C12 149°; C8-O11-C12-C13 71°; C16-C17-N18-H37 -57°, 7.81
3: C1-O2-C3-C4 -1°; C6-C7-C8-C9 170°; C7-C8-O11-C12 140°; C8-O11-C12-C13 68°; C16-C17-N18-H37 -88°; hydrogen bond N18-H···O22 2.28 Å, 15.72
4: C1-O2-C3-C4 -179°; C6-C7-C8-C9 133°; C7-C8-O11-C12 163°; C8-O11-C12-C13 81°; C16-C17-N18-H37 35°; hydrogen bond N18-H···O21 2.29 Å, 16.28
5: C1-O2-C3-C4 -179°; C6-C7-C8-C9 155°; C7-C8-O11-C12 -57°; C8-O11-C12-C13 86°; C16-C17-N18-H37 -61°, 18.53

## COc1cccc(C(C)(C)CC#N)c1[N+](=O)[O-]

1: C1-O2-C3-C4 -1°; C6-C7-C8-C9 -19°; C7-C8-C11-C12 -61°; C7-C14-N15-O16 -104°, 0.00
2: C1-O2-C3-C4 0°; C6-C7-C8-C9 139°; C7-C8-C11-C12 178°; C7-C14-N15-O16 103°, 2.34
3: C1-O2-C3-C4 71°; C6-C7-C8-C9 -19°; C7-C8-C11-C12 -62°; C7-C14-N15-O16 -107°, 7.33

## COc1cccc([C@@H](C)CC(C)(C)C(=O)O)c1

1: C1-O2-C3-C4 175°; C6-C7-C8-C9 111°; C7-C8-C10-C11 56°; C8-C10-C11-C12 47°; C10-C11-C14-O15 -58°, 0.00
2: C1-O2-C3-C4 -1°; C6-C7-C8-C9 -62°; C7-C8-C10-C11 61°; C8-C10-C11-C12 170°; C10-C11-C14-O15 127°, 4.21
3: C1-O2-C3-C4 -179°; C6-C7-C8-C9 -65°; C7-C8-C10-C11 57°; C8-C10-C11-C12 47°; C10-C11-C14-O15 -59°, 5.24
4: C1-O2-C3-C4 0°; C6-C7-C8-C9 115°; C7-C8-C10-C11 70°; C8-C10-C11-C12 -70°; C10-C11-C14-O15 -119°, 5.87
5: C1-O2-C3-C4 -179°; C6-C7-C8-C9 110°; C7-C8-C10-C11 74°; C8-C10-C11-C12 -63°; C10-C11-C14-O15 22°, 7.81

## COc1cccc([C@@H](C)CO)n1

1: C1-O2-C3-C4 -180°; C6-C7-C8-C9 98°; C7-C8-C10-O11 -70°; C8-C10-O11-H25 50°; hydrogen bond O11-H···N12 1.99 Å, 0.00
2: C1-O2-C3-C4 -178°; C6-C7-C8-C9 -1°; C7-C8-C10-O11 69°; C8-C10-O11-H25 -41°; hydrogen bond O11-H···N12 1.95 Å, 2.36
3: C1-O2-C3-C4 -179°; C6-C7-C8-C9 78°; C7-C8-C10-O11 56°; C8-C10-O11-H25 -68°; hydrogen bond O11-H···N12 2.23 Å, 4.64
4: C1-O2-C3-C4 179°; C6-C7-C8-C9 119°; C7-C8-C10-O11 174°; C8-C10-O11-H25 72°, 11.22
5: C1-O2-C3-C4 0°; C6-C7-C8-C9 95°; C7-C8-C10-O11 -71°; C8-C10-O11-H25 54°; hydrogen bond O11-H···N12 2.02 Å, 14.42

## COc1cccc(/C(CN)=C(/Cl)OB(O)c2nc[nH]c2SC)c1

1: C1-O2-C3-C4 -179°; C6-C7-C8-C9 115°; C7-C8-C9-N10 98°; C8-C9-N10-H32 57°; C8-C11-O13-B14 106°, 0.00
2: C1-O2-C3-C4 180°; C6-C7-C8-C9 133°; C7-C8-C9-N10 86°; C8-C9-N10-H32 167°; C8-C11-O13-B14 -64°, 0.64
3: C1-O2-C3-C4 -178°; C6-C7-C8-C9 -58°; C7-C8-C9-N10 -61°; C8-C9-N10-H32 -60°; C8-C11-O13-B14 99°, 9.15
4: C1-O2-C3-C4 0°; C6-C7-C8-C9 46°; C7-C8-C9-N10 59°; C8-C9-N10-H32 59°; C8-C11-O13-B14 64°, 12.20
5: C1-O2-C3-C4 -179°; C6-C7-C8-C9 -130°; C7-C8-C9-N10 62°; C8-C9-N10-H32 -177°; C8-C11-O13-B14 61°, 22.05